Computed bonds broken and formed (gas phase, 298.15 K, bond dissociation enthalpies in kJ/mol, ±2 kJ/mol)

FC(F)(F)OCBr + hydrogen peroxide, OO → OC(F)(F)F + OOCBr
Broken: C-O in FC(F)(F)OCBr 415.5, O-O in hydrogen peroxide, OO 209.5
Formed: C-O in OC(F)(F)F 479.6, O-O in OOCBr 183.8
ΔH = 625.0 - 663.4 = -38.4 kJ/mol

FC(F)CBr + hydrogen, [H][H] → FCF + bromomethane, CBr
Broken: C-C in FC(F)CBr 387.9, H-H in hydrogen, [H][H] 435.4
Formed: C-H in FCF 425.1, C-H in bromomethane, CBr 420.9
ΔH = 823.3 - 846.0 = -22.7 kJ/mol

C#CCC#CCC(=O)O + hydrogen, [H][H] → C#CCC#CCC=O + water, O
Broken: C-O in C#CCC#CCC(=O)O 456.0, H-H in hydrogen, [H][H] 435.4
Formed: C-H in C#CCC#CCC=O 376.8, O-H in water, O 496.4
ΔH = 891.4 - 873.2 = 18.2 kJ/mol